Computed geometry and vibrations (gas phase, Å, at the energy minimum):

C[P@@](COC(F)(F)F)[C@@H](O)[Si](C)(C)c1ccccc1, C12H18F3O2PSi

37
C[P@@](COC(F)(F)F)[C@@H](O)[Si](C)(C)c1ccccc1
C 1.81 -1.51 1.89
P 0.28 -0.55 1.56
C 0.40 0.67 2.93
O 1.67 1.38 2.91
C 1.86 2.23 3.94
F 3.03 2.82 3.77
F 0.92 3.18 4.00
F 1.86 1.61 5.12
C 0.80 0.51 0.13
O 2.16 0.93 0.11
Si 0.42 -0.32 -1.54
C 1.15 -2.03 -1.62
C 1.14 0.76 -2.87
C -1.45 -0.39 -1.68
C -2.19 0.79 -1.81
C -3.58 0.77 -1.89
C -4.25 -0.44 -1.86
C -3.54 -1.63 -1.75
C -2.15 -1.60 -1.66
H 2.70 -0.88 1.89
H 1.92 -2.27 1.12
H 1.70 -2.00 2.85
H 0.30 0.15 3.88
H -0.41 1.40 2.83
H 0.12 1.38 0.18
H 2.35 1.35 0.95
H 2.22 -1.99 -1.44
H 0.71 -2.71 -0.88
H 0.99 -2.47 -2.61
H 2.21 0.87 -2.73
H 0.95 0.34 -3.86
H 0.70 1.76 -2.85
H -1.68 1.75 -1.84
H -4.13 1.70 -1.99
H -5.33 -0.46 -1.93
H -4.06 -2.58 -1.72
H -1.61 -2.53 -1.56

Harmonic vibrations (cm^-1): 16, 17, 22, 32, 43, 79, 98, 112, 120, 137, 147, 149, 160, 174, 191, 195, 221, 228, 244, 261, 281, 293, 352, 396, 409, 438, 441, 452, 475, 489, 589, 608, 625, 627, 661, 670, 699, 707, 710, 717, 744, 760, 772, 792, 795, 832, 838, 864, 868, 886, 905, 934, 943, 991, 1009, 1015, 1040, 1043, 1049, 1094, 1102, 1140, 1174, 1201, 1209, 1251, 1261, 1271, 1284, 1291, 1291, 1299, 1327, 1353, 1357, 1380, 1457, 1460, 1463, 1466, 1466, 1476, 1478, 1486, 1523, 1616, 1639, 2947, 3028, 3032, 3049, 3056, 3112, 3114, 3115, 3119, 3125, 3136, 3151, 3153, 3170, 3182, 3192, 3204, 3798
Zero-point energy: 178.5 kcal/mol
Entropy at 298.15 K (vibrations below 60 cm^-1 counted as 60): 651.5 J/(mol K)
Rotational constants (GHz): 0.524, 0.152, 0.142

C[P@@](COC(F)(F)F)[C@@H]1CC[C@H]1OCc1cn[nH]c1, C11H16F3N2O2P

35
C[P@@](COC(F)(F)F)[C@@H]1CC[C@H]1OCc1cn[nH]c1
C -3.08 -0.33 -1.39
P -1.91 0.29 -0.12
C -1.06 -1.29 0.33
O -0.57 -2.00 -0.83
C 0.20 -3.06 -0.55
F -0.42 -3.95 0.23
F 0.52 -3.66 -1.68
F 1.33 -2.72 0.08
C -0.67 1.13 -1.19
C -0.22 0.64 -2.59
C 1.17 1.25 -2.29
C 0.82 1.17 -0.79
O 1.23 2.24 0.03
C 2.05 1.85 1.12
C 1.33 0.99 2.11
C 1.71 -0.26 2.62
N 0.81 -0.76 3.45
N -0.16 0.17 3.47
C 0.11 1.24 2.69
H -3.58 0.53 -1.84
H -2.57 -0.90 -2.17
H -3.83 -0.95 -0.92
H -1.78 -1.92 0.85
H -0.24 -1.07 1.00
H -1.00 2.17 -1.27
H -0.19 -0.44 -2.66
H -0.77 1.04 -3.44
H 1.22 2.29 -2.59
H 2.05 0.72 -2.64
H 1.14 0.21 -0.37
H 2.94 1.33 0.76
H 2.38 2.79 1.57
H 2.61 -0.82 2.41
H -0.98 0.01 4.03
H -0.59 2.05 2.58

Harmonic vibrations (cm^-1): 18, 24, 32, 54, 65, 76, 100, 113, 121, 144, 160, 189, 200, 218, 243, 245, 294, 320, 363, 417, 432, 440, 456, 515, 544, 553, 604, 625, 640, 665, 694, 706, 722, 745, 775, 805, 822, 828, 879, 880, 899, 920, 934, 941, 949, 975, 1009, 1013, 1018, 1049, 1054, 1067, 1090, 1111, 1157, 1164, 1191, 1212, 1225, 1238, 1252, 1254, 1261, 1269, 1280, 1296, 1298, 1321, 1324, 1332, 1364, 1374, 1403, 1417, 1438, 1470, 1478, 1486, 1489, 1505, 1509, 1512, 1610, 3014, 3038, 3039, 3052, 3054, 3068, 3090, 3100, 3116, 3126, 3130, 3134, 3156, 3246, 3273, 3681
Zero-point energy: 171.8 kcal/mol
Entropy at 298.15 K (vibrations below 60 cm^-1 counted as 60): 596.5 J/(mol K)
Rotational constants (GHz): 0.384, 0.309, 0.246

C[P@@](COC(F)(F)F)[C@H]1CC[C@H]1OCc1cn[nH]c1, C11H16F3N2O2P

35
C[P@@](COC(F)(F)F)[C@H]1CC[C@H]1OCc1cn[nH]c1
C -1.94 2.83 1.82
P -1.58 1.03 1.71
C -2.42 0.65 0.12
O -1.97 1.53 -0.94
C -2.39 1.20 -2.16
F -1.95 -0.01 -2.55
F -1.93 2.09 -3.02
F -3.72 1.16 -2.26
C 0.17 1.16 1.13
C 1.14 1.33 2.33
C 1.38 -0.19 2.32
C 0.85 -0.20 0.87
O -0.02 -1.23 0.47
C 0.68 -2.43 0.14
C 1.48 -2.31 -1.11
C 2.86 -2.54 -1.30
N 3.23 -2.31 -2.56
N 2.10 -1.93 -3.17
C 1.03 -1.91 -2.35
H -3.00 2.96 2.04
H -1.38 3.25 2.65
H -1.69 3.36 0.91
H -2.19 -0.38 -0.14
H -3.50 0.77 0.25
H 0.24 1.89 0.32
H 2.03 1.89 2.04
H 0.73 1.76 3.24
H 0.68 -0.71 2.97
H 2.39 -0.55 2.49
H 1.66 -0.08 0.15
H -0.09 -3.19 0.05
H 1.34 -2.72 0.97
H 3.59 -2.86 -0.58
H 2.13 -1.69 -4.15
H 0.05 -1.61 -2.69

Harmonic vibrations (cm^-1): 16, 24, 27, 36, 41, 66, 86, 114, 129, 138, 162, 169, 199, 207, 235, 252, 282, 316, 368, 423, 438, 441, 446, 547, 557, 604, 623, 633, 652, 667, 695, 699, 712, 745, 773, 778, 830, 834, 876, 878, 888, 926, 937, 946, 950, 968, 997, 1011, 1034, 1051, 1052, 1066, 1071, 1110, 1160, 1165, 1178, 1196, 1233, 1238, 1253, 1259, 1265, 1275, 1277, 1298, 1301, 1320, 1327, 1334, 1368, 1369, 1392, 1411, 1436, 1471, 1478, 1482, 1485, 1502, 1506, 1510, 1612, 3016, 3024, 3037, 3063, 3066, 3071, 3086, 3100, 3119, 3126, 3130, 3137, 3143, 3244, 3269, 3683
Zero-point energy: 171.8 kcal/mol
Entropy at 298.15 K (vibrations below 60 cm^-1 counted as 60): 601.8 J/(mol K)
Rotational constants (GHz): 0.391, 0.262, 0.177

C[P@@](COC(F)(F)F)c1ccc(O)cc1C#Cc1ccccn1, C16H13F3NO2P

36
C[P@@](COC(F)(F)F)c1ccc(O)cc1C#Cc1ccccn1
C -1.14 -2.50 -2.54
P -0.99 -1.02 -1.47
C -0.83 -1.86 0.16
O 0.15 -2.92 0.12
C 0.82 -3.11 1.26
F 1.65 -4.13 1.09
F 0.00 -3.41 2.29
F 1.53 -2.05 1.64
C 0.76 -0.55 -1.71
C 1.62 -1.19 -2.60
C 2.93 -0.78 -2.76
C 3.42 0.29 -2.02
O 4.72 0.65 -2.21
C 2.59 0.95 -1.12
C 1.26 0.54 -0.97
C 0.42 1.23 -0.04
C -0.31 1.79 0.74
C -1.25 2.39 1.63
C -2.62 2.16 1.43
C -3.53 2.73 2.30
C -3.05 3.51 3.34
C -1.67 3.69 3.46
N -0.78 3.15 2.63
H -0.38 -3.25 -2.34
H -1.11 -2.20 -3.58
H -2.12 -2.94 -2.35
H -1.79 -2.30 0.44
H -0.56 -1.12 0.91
H 1.27 -2.03 -3.18
H 3.59 -1.28 -3.45
H 4.93 1.38 -1.63
H 2.96 1.78 -0.53
H -2.93 1.54 0.59
H -4.59 2.57 2.17
H -3.71 3.98 4.05
H -1.26 4.29 4.26

Harmonic vibrations (cm^-1): 3, 16, 20, 24, 34, 51, 72, 107, 115, 123, 148, 168, 195, 229, 253, 260, 274, 301, 312, 355, 361, 375, 394, 405, 409, 439, 456, 479, 507, 542, 566, 584, 606, 625, 625, 635, 640, 662, 711, 720, 728, 751, 755, 791, 819, 830, 842, 872, 873, 906, 910, 947, 970, 978, 985, 1006, 1013, 1062, 1065, 1081, 1114, 1150, 1165, 1175, 1187, 1200, 1239, 1262, 1267, 1283, 1288, 1311, 1312, 1323, 1328, 1362, 1364, 1456, 1468, 1471, 1482, 1487, 1502, 1516, 1610, 1625, 1630, 1644, 2280, 3040, 3056, 3124, 3126, 3139, 3176, 3178, 3192, 3200, 3205, 3214, 3215, 3839
Zero-point energy: 163.2 kcal/mol
Entropy at 298.15 K (vibrations below 60 cm^-1 counted as 60): 641.6 J/(mol K)
Rotational constants (GHz): 0.277, 0.154, 0.128

C[P@@](COC(F)(F)F)n1nc(Cl)nc1COC(C)(C)C, C10H16ClF3N3O2P

36
C[P@@](COC(F)(F)F)n1nc(Cl)nc1COC(C)(C)C
C 0.36 -1.81 -3.30
P 0.13 -1.10 -1.64
C 1.72 -0.15 -1.52
O 2.83 -1.07 -1.47
C 3.31 -1.33 -0.25
F 3.79 -0.24 0.36
F 2.38 -1.85 0.57
F 4.29 -2.21 -0.37
N -0.85 0.28 -2.06
N -0.82 0.91 -3.27
C -1.67 1.90 -3.09
Cl -2.02 3.00 -4.33
N -2.24 1.98 -1.86
C -1.70 0.96 -1.24
C -1.91 0.59 0.19
O -0.65 0.73 0.82
C -0.59 0.38 2.22
C -1.60 1.19 3.02
C -0.82 -1.11 2.40
C 0.82 0.76 2.62
H 0.62 -1.05 -4.04
H -0.55 -2.32 -3.60
H 1.16 -2.55 -3.22
H 1.70 0.49 -0.64
H 1.87 0.46 -2.41
H -2.65 1.28 0.60
H -2.28 -0.43 0.27
H -1.49 2.26 2.81
H -1.44 1.03 4.08
H -2.63 0.90 2.79
H -1.84 -1.40 2.15
H -0.13 -1.68 1.78
H -0.65 -1.38 3.44
H 0.98 0.54 3.68
H 1.55 0.19 2.04
H 0.99 1.82 2.45

Harmonic vibrations (cm^-1): 26, 32, 34, 38, 48, 65, 74, 85, 117, 135, 166, 185, 190, 206, 212, 221, 231, 261, 266, 279, 291, 324, 338, 345, 375, 419, 442, 446, 459, 477, 486, 508, 577, 606, 629, 665, 697, 711, 733, 757, 769, 814, 832, 866, 901, 922, 927, 939, 962, 972, 1008, 1024, 1047, 1054, 1076, 1112, 1134, 1185, 1196, 1215, 1233, 1248, 1278, 1298, 1301, 1306, 1307, 1327, 1349, 1389, 1403, 1407, 1412, 1428, 1460, 1473, 1480, 1488, 1490, 1494, 1498, 1505, 1510, 1514, 1527, 1569, 3022, 3039, 3042, 3045, 3048, 3072, 3094, 3115, 3120, 3123, 3128, 3131, 3135, 3138, 3143, 3154
Zero-point energy: 170.6 kcal/mol
Entropy at 298.15 K (vibrations below 60 cm^-1 counted as 60): 649.4 J/(mol K)
Rotational constants (GHz): 0.340, 0.196, 0.143

C[P@@](COCF)c1cc(Cl)cc2nc3nc([N+](=O)[O-])cnc3cc12, C14H11ClFN4O3P

35
C[P@@](COCF)c1cc(Cl)cc2nc3nc([N+](=O)[O-])cnc3cc12
C 4.19 0.65 0.30
P 2.46 1.02 0.73
C 1.97 1.96 -0.78
O 2.29 1.24 -1.97
C 1.91 1.90 -3.11
F 0.53 1.92 -3.22
C 1.61 -0.56 0.35
C 2.29 -1.67 -0.07
C 1.60 -2.88 -0.35
Cl 2.54 -4.23 -0.88
C 0.25 -3.00 -0.22
C -0.50 -1.87 0.23
N -1.82 -2.04 0.35
C -2.53 -1.01 0.79
N -3.89 -1.19 0.90
C -4.55 -0.19 1.36
N -6.02 -0.38 1.50
O -6.60 0.49 2.15
O -6.53 -1.34 0.98
C -4.00 1.07 1.74
N -2.72 1.28 1.63
C -1.96 0.25 1.16
C -0.58 0.41 1.03
C 0.19 -0.65 0.54
H 4.30 0.25 -0.71
H 4.61 -0.04 1.02
H 4.75 1.59 0.36
H 0.89 2.16 -0.74
H 2.50 2.92 -0.77
H 2.23 2.94 -3.12
H 2.30 1.34 -3.96
H 3.35 -1.65 -0.23
H -0.28 -3.91 -0.44
H -4.64 1.86 2.11
H -0.14 1.35 1.33

Harmonic vibrations (cm^-1): 10, 14, 21, 40, 56, 59, 88, 108, 138, 149, 161, 170, 179, 191, 233, 238, 268, 294, 306, 311, 333, 337, 377, 387, 407, 449, 479, 491, 533, 549, 560, 580, 587, 604, 626, 637, 700, 715, 758, 761, 784, 787, 819, 822, 836, 843, 876, 891, 907, 910, 930, 940, 956, 975, 986, 1029, 1034, 1101, 1136, 1162, 1172, 1199, 1207, 1257, 1258, 1292, 1299, 1314, 1322, 1336, 1356, 1370, 1376, 1413, 1422, 1444, 1464, 1469, 1480, 1483, 1489, 1533, 1546, 1585, 1609, 1625, 1636, 1651, 3005, 3038, 3042, 3079, 3128, 3142, 3147, 3192, 3219, 3227, 3227
Zero-point energy: 152.5 kcal/mol
Entropy at 298.15 K (vibrations below 60 cm^-1 counted as 60): 642.5 J/(mol K)
Rotational constants (GHz): 0.296, 0.112, 0.094